# Computed conformers (gas phase, atoms numbered as in the SMILES, hydrogens last, machine-learned potential, ±0.1 kcal/mol)

## O=C(Cc1ccco1)B(O)O

conformer: shape | relative energy (kcal/mol)
1: O1-C2-C3-C4 -106°; C2-C3-C4-C5 -95°; O1-C2-B9-O10 -173°; C2-B9-O10-H17 178°; C2-B9-O11-H18 0°; hydrogen bond O11-H···O1 2.29 Å | 0.00
2: O1-C2-C3-C4 -143°; C2-C3-C4-C5 -116°; O1-C2-B9-O10 -3°; C2-B9-O10-H17 1°; C2-B9-O11-H18 -5°; hydrogen bond O10-H···O1 2.23 Å | 0.52
3: O1-C2-C3-C4 132°; C2-C3-C4-C5 -31°; O1-C2-B9-O10 9°; C2-B9-O10-H17 -2°; C2-B9-O11-H18 9°; hydrogen bond O10-H···O1 2.24 Å | 2.19
4: O1-C2-C3-C4 -135°; C2-C3-C4-C5 -116°; O1-C2-B9-O10 168°; C2-B9-O10-H17 -3°; C2-B9-O11-H18 180° | 3.61

## COC(=O)[C@H](C)N=[N+]=[N-]

1: C1-O2-C3-O4 -1°; O2-C3-C5-C6 -82°; C3-C5-N7-N8 67° | 0.00
2: C1-O2-C3-O4 -1°; O2-C3-C5-C6 -61°; C3-C5-N7-N8 -58° | 0.42
3: C1-O2-C3-O4 -1°; O2-C3-C5-C6 88°; C3-C5-N7-N8 75° | 0.42
4: C1-O2-C3-O4 2°; O2-C3-C5-C6 179°; C3-C5-N7-N8 -77° | 0.47

## CC(C)(C#N)CS

1: C1-C2-C6-S7 -178°; C2-C6-S7-H16 66° | 0.00
2: C1-C2-C6-S7 63°; C2-C6-S7-H16 -78° | 0.76
3: C1-C2-C6-S7 62°; C2-C6-S7-H16 179° | 2.22

## C#CC[C@H](C=C)OC/C=C\O

1: C2-C3-C4-C5 -65°; C3-C4-C5-C6 117°; C3-C4-O7-C8 -169°; C4-O7-C8-C9 178°; O7-C8-C9-C10 3°; hydrogen bond O11-H···O7 1.84 Å | 0.00
2: C2-C3-C4-C5 -172°; C3-C4-C5-C6 -110°; C3-C4-O7-C8 -155°; C4-O7-C8-C9 -167°; O7-C8-C9-C10 7°; hydrogen bond O11-H···O7 1.84 Å | 0.33
3: C2-C3-C4-C5 -62°; C3-C4-C5-C6 -114°; C3-C4-O7-C8 -71°; C4-O7-C8-C9 -164°; O7-C8-C9-C10 29°; hydrogen bond O11-H···O7 1.88 Å | 1.19
4: C2-C3-C4-C5 67°; C3-C4-C5-C6 115°; C3-C4-O7-C8 -75°; C4-O7-C8-C9 175°; O7-C8-C9-C10 -36°; hydrogen bond O11-H···O7 1.94 Å | 1.41
5: C2-C3-C4-C5 -74°; C3-C4-C5-C6 5°; C3-C4-O7-C8 -85°; C4-O7-C8-C9 175°; O7-C8-C9-C10 -4°; hydrogen bond O11-H···O7 1.84 Å | 1.87

## CC(=O)NC/C(O)=C/CCO

1: C1-C2-N4-C5 178°; C2-N4-C5-C6 77°; N4-C5-C6-O7 -65°; C5-C6-O7-H18 4°; C6-C8-C9-C10 111°; hydrogen bond O7-H···O3 1.83 Å | 0.00
2: C1-C2-N4-C5 174°; C2-N4-C5-C6 -77°; N4-C5-C6-O7 -58°; C5-C6-O7-H18 154°; C6-C8-C9-C10 83°; hydrogen bond O7-H···O11 2.03 Å | 0.22
3: C1-C2-N4-C5 176°; C2-N4-C5-C6 77°; N4-C5-C6-O7 -65°; C5-C6-O7-H18 6°; C6-C8-C9-C10 -96°; hydrogen bond O7-H···O3 1.82 Å | 0.34
4: C1-C2-N4-C5 176°; C2-N4-C5-C6 78°; N4-C5-C6-O7 -63°; C5-C6-O7-H18 2°; C6-C8-C9-C10 96°; hydrogen bond O7-H···O3 1.83 Å | 0.39
5: C1-C2-N4-C5 174°; C2-N4-C5-C6 -109°; N4-C5-C6-O7 -58°; C5-C6-O7-H18 -159°; C6-C8-C9-C10 -74°; hydrogen bond O7-H···O11 1.82 Å | 0.62

## C#C[C@H]1CN[C@H](C(=O)N(C(=O)CC(=O)OC)c2ncc(Br)s2)C1

1: N5-C6-C7-O8 161°; C6-C7-N9-C10 -3°; C7-N9-C10-O11 -88°; N9-C10-C12-C13 -29°; C10-C12-C13-O14 -82°; hydrogen bond N5-H···O14 2.14 Å | 0.00
2: N5-C6-C7-O8 -147°; C6-C7-N9-C10 -129°; C7-N9-C10-O11 171°; N9-C10-C12-C13 66°; C10-C12-C13-O14 -6°; hydrogen bond N5-H···O14 2.25 Å | 2.19
3: N5-C6-C7-O8 149°; C6-C7-N9-C10 -13°; C7-N9-C10-O11 -69°; N9-C10-C12-C13 -163°; C10-C12-C13-O14 88° | 3.80
4: N5-C6-C7-O8 -11°; C6-C7-N9-C10 7°; C7-N9-C10-O11 -35°; N9-C10-C12-C13 -134°; C10-C12-C13-O14 -119°; hydrogen bond N5-H···O8 2.10 Å | 4.82
5: N5-C6-C7-O8 -11°; C6-C7-N9-C10 7°; C7-N9-C10-O11 -38°; N9-C10-C12-C13 -131°; C10-C12-C13-O14 63°; hydrogen bond N5-H···O8 2.10 Å | 5.06